## Reaction enthalpies from bond strengths (calculated, gas phase, 298.15 K, bond dissociation enthalpies in kJ/mol, from a machine-learned potential, ±2 kJ/mol)

C#CN1CCC(S)CC1 + Br -> C#CN1CCC(Br)CC1 + S
Broken: C-S in C#CN1CCC(S)CC1 313.5, Br-H in Br 364.7
Formed: C-Br in C#CN1CCC(Br)CC1 299.7, S-H in S 380.5
ΔH = 678.2 - 680.2 = -2.0 kJ/mol

C#CN1CCCCC1 + OO -> C#CO + ON1CCCCC1
Broken: C-N in C#CN1CCCCC1 482.1, O-O in OO 209.5
Formed: C-O in C#CO 512.3, N-O in ON1CCCCC1 265.8
ΔH = 691.6 - 778.1 = -86.5 kJ/mol